Calculated electron affinities of radicals (gas phase, 298.15 K, machine-learned potential, ±0.5 kcal/mol)

| radical | anion | electron affinity (kcal/mol) |
| --- | --- | --- |
| [CH2]S(=O)(=O)N1CC1N | [CH2-]S(=O)(=O)N1CC1N | 53.9 |